Bond dissociation enthalpies of O=CCC(=O)CCc1ccccc1, calculated (isolated molecules, 298.15 K, ±0.6 kcal/mol)

bond,radicals formed,bond dissociation enthalpy (kcal/mol)
C-C,[CH2]C(=O)CC=O + [CH2]c1ccccc1,72.3
C-C,[CH2]C=O + O=[C]CCc1ccccc1,75.6
C-C,[CH]=O + [CH2]C(=O)CCc1ccccc1,76.5
C-C,O=[C]CC=O + [CH2]Cc1ccccc1,85.7
C-H,O=CCC(=O)C[CH]c1ccccc1 + [H],88.9
C-H,O=[C]CC(=O)CCc1ccccc1 + [H],89.2
C-H,O=C[CH]C(=O)CCc1ccccc1 + [H],91.1
C-H,O=CCC(=O)[CH]Cc1ccccc1 + [H],91.4
C-C,[CH2]CC(=O)CC=O + [c]1ccccc1,103.2
C-H,O=CCC(=O)CCc1c[c]ccc1 + [H],112.6
C-H,O=CCC(=O)CCc1[c]cccc1 + [H],112.6
C-H,O=CCC(=O)CCc1cc[c]cc1 + [H],112.9